## Bond dissociation enthalpies, calculated (isolated molecules, 298.15 K, from a machine-learned potential, ±0.6 kcal/mol)

### CC(C)(C)c1ccccc1C1CC1

bond	radicals formed	bond dissociation enthalpy (kcal/mol)
C-C	[CH3] (methyl radical) + C[C](C)c1ccccc1C1CC1	74.6
C-C	C[C](C)C (tert-butyl radical) + [c]1ccccc1C1CC1	91.2
C-H	CC(C)(C)c1ccccc1[C]1CC1 + [H] (hydrogen atom)	95.6
C-H	[CH2]C(C)(C)c1ccccc1C1CC1 + [H] (hydrogen atom)	99.3
C-C	CC(C)(C)c1[c]cccc1 + [CH]1CC1	104.8
C-H	CC(C)(C)c1ccccc1C1[CH]C1 + [H] (hydrogen atom)	107.9
C-H	CC(C)(C)c1[c]cccc1C1CC1 + [H] (hydrogen atom)	109.6
C-H	CC(C)(C)c1ccc[c]c1C1CC1 + [H] (hydrogen atom)	110.5
C-H	CC(C)(C)c1c[c]ccc1C1CC1 + [H] (hydrogen atom)	112.7
C-H	CC(C)(C)c1cc[c]cc1C1CC1 + [H] (hydrogen atom)	112.7

### CC(=O)NC1CC1N(C)CCCO

bond	radicals formed	bond dissociation enthalpy (kcal/mol)
C-N	CC(=O)NC1CC1[N]CCCO + [CH3] (methyl radical)	75.5
C-N	C[N]C1CC1NC(C)=O + [CH2]CCO	81.7
C-C	[CH2]N(C)C1CC1NC(C)=O + [CH2]CO	87.0
C-C	[CH3] (methyl radical) + CN(CCCO)C1CC1N[C]=O	89.8
C-C	[CH2]CN(C)C1CC1NC(C)=O + [CH2]O	90.7
C-N	CC(=O)NC1[CH]C1 + C[N]CCCO	93.1
C-H	CC(=O)NC1CC1N(C)CC[CH]O + [H] (hydrogen atom)	93.4
C-H	[CH2]N(CCCO)C1CC1NC(C)=O + [H] (hydrogen atom)	93.5
C-N	C[C]=O (acetyl radical) + CN(CCCO)C1CC1[NH]	93.6
C-H	CC(=O)NC1CC1N(C)[CH]CCO + [H] (hydrogen atom)	96.6
C-H	[CH2]C(=O)NC1CC1N(C)CCCO + [H] (hydrogen atom)	98.6
C-O	[CH2]CCN(C)C1CC1NC(C)=O + [OH] (hydroxyl radical)	98.8
C-H	CC(=O)NC1C[C]1N(C)CCCO + [H] (hydrogen atom)	99.0
C-H	CC(=O)NC1CC1N(C)C[CH]CO + [H] (hydrogen atom)	100.0
N-H	CC(=O)[N]C1CC1N(C)CCCO + [H] (hydrogen atom)	102.1
C-H	CC(=O)N[C]1CC1N(C)CCCO + [H] (hydrogen atom)	102.9
O-H	CC(=O)NC1CC1N(C)CCC[O] + [H] (hydrogen atom)	105.8
C-N	CC([NH])=O + CN(CCCO)C1[CH]C1	106.8
C-H	CC(=O)NC1[CH]C1N(C)CCCO + [H] (hydrogen atom)	108.8

### CC(CCCN)S(C)(=O)=O

bond	radicals formed	bond dissociation enthalpy (kcal/mol)
C-S	CC(CCCN)[S](=O)=O + [CH3] (methyl radical)	70.2
C-S	C[CH]CCCN + C[S](=O)=O	72.1
C-C	[CH2]CC(C)S(C)(=O)=O + [CH2]N	82.8
C-N	[CH2]CCC(C)S(C)(=O)=O + [NH2] (amino radical)	86.4
C-C	[CH3] (methyl radical) + CS(=O)(=O)[CH]CCCN	88.3
C-C	[CH2]C(C)S(C)(=O)=O + [CH2]CN	89.0
C-C	C[CH]S(C)(=O)=O + [CH2]CCN	90.1
C-H	CC(CC[CH]N)S(C)(=O)=O + [H] (hydrogen atom)	92.4
C-H	CC([CH]CCN)S(C)(=O)=O + [H] (hydrogen atom)	95.0
C-H	C[C](CCCN)S(C)(=O)=O + [H] (hydrogen atom)	95.0
C-H	CC(C[CH]CN)S(C)(=O)=O + [H] (hydrogen atom)	97.6
N-H	CC(CCC[NH])S(C)(=O)=O + [H] (hydrogen atom)	101.2
C-H	[CH2]C(CCCN)S(C)(=O)=O + [H] (hydrogen atom)	101.2
C-H	[CH2]S(=O)(=O)C(C)CCCN + [H] (hydrogen atom)	104.5

### O=C(OC=CCCC=NO)C(F)(F)c1nnns1

bond	radicals formed	bond dissociation enthalpy (kcal/mol)
C-C	[CH2]C=COC(=O)C(F)(F)c1nnns1 + [CH2]C=NO	63.0
N-O	[N]=CCCC=COC(=O)C(F)(F)c1nnns1 + [OH] (hydroxyl radical)	65.3
C-O	O=[C]C(F)(F)c1nnns1 + [O]C=CCCC=NO	77.1
C-C	O=[C]OC=CCCC=NO + F[C](F)c1nnns1	83.9
C-H	O=C(OC=CC[CH]C=NO)C(F)(F)c1nnns1 + [H] (hydrogen atom)	87.2
O-H	[O]N=CCCC=COC(=O)C(F)(F)c1nnns1 + [H] (hydrogen atom)	87.5
C-H	O=C(OC=C[CH]CC=NO)C(F)(F)c1nnns1 + [H] (hydrogen atom)	87.8
C-C	O=C(OC=CCCC=NO)[C](F)F + [c]1nnns1	100.2
C-C	[CH2]CC=COC(=O)C(F)(F)c1nnns1 + [CH]=NO	100.3
C-F	O=C(OC=CCCC=NO)[C](F)c1nnns1 + [F] (fluorine atom)	104.1
C-H	O=C(OC=CCC[C]=NO)C(F)(F)c1nnns1 + [H] (hydrogen atom)	105.1
C-C	[CH]=COC(=O)C(F)(F)c1nnns1 + [CH2]CC=NO	107.4
C-O	[O]C(=O)C(F)(F)c1nnns1 + [CH]=CCCC=NO	108.3
C-H	O=C(OC=[C]CCC=NO)C(F)(F)c1nnns1 + [H] (hydrogen atom)	113.7
C-H	O=C(O[C]=CCCC=NO)C(F)(F)c1nnns1 + [H] (hydrogen atom)	117.2